# Electron affinities of radicals, calculated (gas phase, 298.15 K, ±1.7 kJ/mol)

radical: anion; electron affinity (kJ/mol)
- CC(C)CCCO[O]: CC(C)CCCO[O-]; 127.2
- C#CC=C[O]: C#CC=C[O-]; 211.7
- [C]#CC=CO: [C-]#CC=CO; 287.6